A relaxed molecule: computed positions (nm); atoms in the order of the SMILES, hydrogens last

atom  x (nm)   y (nm)   z (nm)
C1    -0.0026  0.3608   0.1485
C2    -0.0917  0.2382   0.1652
C3    -0.2343  0.2711   0.1199
C4    -0.0930  0.1941   0.3118
C5    -0.0382  0.1268   0.0807
C6    0.0681   0.1151   -0.0026
C7    0.0572   -0.0183  -0.0501
O8    0.1433   -0.0712  -0.1388
C9    0.1248   -0.2039  -0.1768
C10   0.1323   -0.3068  -0.0842
C11   0.1206   -0.4379  -0.1287
C12   0.1023   -0.4650  -0.2640
C13   0.0957   -0.3606  -0.3553
C14   0.1069   -0.2288  -0.3118
N15   -0.0452  -0.0824  -0.0006
O16   -0.1068  0.0109   0.0839
H17   0.0994   0.3403   0.1811
H18   -0.0417  0.4427   0.2088
H19   0.0000   0.3937   0.0446
H20   -0.2742  0.3521   0.1811
H21   -0.2354  0.3028   0.0157
H22   -0.2994  0.1845   0.1301
H23   0.0078   0.1710   0.3463
H24   -0.1550  0.1055   0.3251
H25   -0.1331  0.2742   0.3739
H26   0.1427   0.1879   -0.0280
H27   0.1459   -0.2843  0.0205
H28   0.1259   -0.5189  -0.0575
H29   0.0932   -0.5673  -0.2978
H30   0.0818   -0.3809  -0.4605
H31   0.1023   -0.1458  -0.3807

SMILES: CC(C)(C)c1cc(Oc2ccccc2)no1